Calculated enthalpies of isomers (gas phase, 298.15 K):

C9H7BrOS (±0.9 kJ/mol)

| isomer | ΔH relative to the lowest isomer listed (kJ/mol) |
| --- | --- |
| C=C/C=C(/C(=O)Br)c1cccs1 | 0 |
| C=C/C=C(\C(=O)Br)c1cccs1 | 7 |

C16H29N (±1.1 kJ/mol)

| isomer | ΔH relative to the lowest isomer listed (kJ/mol) |
| --- | --- |
| C[C@H]1CC[C@@]23[C@H](CC[C@@H]2NC[C@H]3C(C)(C)C)C1 | 0 |
| C[C@H]1CC[C@@]23[C@H](CC[C@@H]2NC[C@@H]3C(C)(C)C)C1 | 8 |
| C[C@H]1CC[C@@]23[C@H](CC[C@H]2NC[C@H]3C(C)(C)C)C1 | 40 |
| C[C@H]1CC[C@]23[C@@H](CC[C@@H]2NC[C@@H]3C(C)(C)C)C1 | 56 |

C7H12BF2NO4 (±1 kJ/mol)

| isomer | ΔH relative to the lowest isomer listed (kJ/mol) |
| --- | --- |
| C[C@H]1C[C@H]([N+](=O)[O-])[C@@H](B(O)O)[C@@H]1C(F)F | 0 |
| C[C@H]1C[C@H]([N+](=O)[O-])[C@H](B(O)O)[C@H]1C(F)F | 6 |
| C[C@H]1C[C@H]([N+](=O)[O-])[C@H](B(O)O)[C@@H]1C(F)F | 13 |
| C[C@H]1C[C@H]([N+](=O)[O-])[C@@H](B(O)O)[C@H]1C(F)F | 25 |

C7H7FO2 (±0.8 kJ/mol)

| isomer | ΔH relative to the lowest isomer listed (kJ/mol) |
| --- | --- |
| C#C/C=C/C(=O)OCCF | 0 |
| C#C/C=C\C(=O)OCCF | 11 |

C17H19N4O2P (±4 kJ/mol)

| isomer | ΔH relative to the lowest isomer listed (kJ/mol) |
| --- | --- |
| CP(C)[C@](O)(C#N)Cc1ccccc1NC(=O)Nc1ccccn1 | 0 |
| CP(C)c1ccc2cc(N)ccc2c1CONc1cnc(O)nc1 | 197 |

C4H7NO2S (±0.8 kJ/mol)

| isomer | ΔH relative to the lowest isomer listed (kJ/mol) |
| --- | --- |
| N[C@H]1C[C@@H](S)C(=O)O1 | 0 |
| N[C@H]1C[C@H](S)C(=O)O1 | 6 |